**Electron affinities of radicals (computed, isolated molecules, 298.15 K, ±0.6 kcal/mol)**

{"radical": "[O]P(=O)(OCC(=O)O)OP(=O)(O)O", "anion": "O=C(O)COP(=O)([O-])OP(=O)(O)O", "electron_affinity_kcal_per_mol": 132.8}
{"radical": "[O]P(=O)(O)OP(=O)(O)OCC(=O)O", "anion": "O=C(O)COP(=O)(O)OP(=O)([O-])O", "electron_affinity_kcal_per_mol": 122.6}
{"radical": "O=C([N]c1cncnn1)NC1OCC2NCCCC21", "anion": "O=C([N-]c1cncnn1)NC1OCC2NCCCC21", "electron_affinity_kcal_per_mol": 81.0}
{"radical": "O=C([N]C1OCC2NCCCC21)Nc1cncnn1", "anion": "O=C([N-]C1OCC2NCCCC21)Nc1cncnn1", "electron_affinity_kcal_per_mol": 78.4}
{"radical": "O=C(Nc1cncnn1)NC1OCC2[N]CCCC21", "anion": "O=C(Nc1cncnn1)NC1OCC2[N-]CCCC21", "electron_affinity_kcal_per_mol": 37.9}
{"radical": "[CH2]C(=O)NCC=Cc1cccc(S(C)(=O)=O)c1", "anion": "[CH2-]C(=O)NCC=Cc1cccc(S(C)(=O)=O)c1", "electron_affinity_kcal_per_mol": 48.0}
{"radical": "CC(=O)[N]CC=Cc1cccc(S(C)(=O)=O)c1", "anion": "CC(=O)[N-]CC=Cc1cccc(S(C)(=O)=O)c1", "electron_affinity_kcal_per_mol": 75.4}
{"radical": "[CH2]S(=O)(=O)c1cccc(C=CCNC(C)=O)c1", "anion": "[CH2-]S(=O)(=O)c1cccc(C=CCNC(C)=O)c1", "electron_affinity_kcal_per_mol": 55.4}
{"radical": "[NH]Cc1cscc1Cl", "anion": "[NH-]Cc1cscc1Cl", "electron_affinity_kcal_per_mol": 25.3}